Conformers (calculated, gas phase, atoms numbered as in the SMILES, hydrogens last, machine-learned potential, ±0.1 kcal/mol)

**C=CO[C@@H](/C=C/C(N)=O)c1ccncc1**

conformer,shape,ΔE (kcal/mol)
1,C1-C2-O3-C4 4°; C2-O3-C4-C5 165°; O3-C4-C5-C6 1°; C5-C6-C7-N8 -179°; C6-C7-N8-H22 3°,0.00
2,C1-C2-O3-C4 4°; C2-O3-C4-C5 162°; O3-C4-C5-C6 130°; C5-C6-C7-N8 177°; C6-C7-N8-H22 -174°,0.41
3,C1-C2-O3-C4 -8°; C2-O3-C4-C5 81°; O3-C4-C5-C6 7°; C5-C6-C7-N8 -177°; C6-C7-N8-H22 6°,0.87
4,C1-C2-O3-C4 -8°; C2-O3-C4-C5 81°; O3-C4-C5-C6 6°; C5-C6-C7-N8 -179°; C6-C7-N8-H22 179°,0.94
5,C1-C2-O3-C4 -8°; C2-O3-C4-C5 82°; O3-C4-C5-C6 4°; C5-C6-C7-N8 180°; C6-C7-N8-H22 -178°,1.03

**C=CO[C@@H](/C=C/C)C(C)C**

conformer,shape,ΔE (kcal/mol)
1,C1-C2-O3-C4 0°; C2-O3-C4-C5 78°; O3-C4-C5-C6 -127°; O3-C4-C8-C9 58°,0.00
2,C1-C2-O3-C4 -179°; C2-O3-C4-C5 69°; O3-C4-C5-C6 -120°; O3-C4-C8-C9 58°,0.59
3,C1-C2-O3-C4 -6°; C2-O3-C4-C5 80°; O3-C4-C5-C6 10°; O3-C4-C8-C9 -62°,0.61
4,C1-C2-O3-C4 -174°; C2-O3-C4-C5 78°; O3-C4-C5-C6 5°; O3-C4-C8-C9 65°,0.89
5,C1-C2-O3-C4 0°; C2-O3-C4-C5 155°; O3-C4-C5-C6 4°; O3-C4-C8-C9 -62°,1.30

**C=CO[C@@H](/C=C\C)C(C)C**

conformer,shape,ΔE (kcal/mol)
1,C1-C2-O3-C4 0°; C2-O3-C4-C5 77°; O3-C4-C5-C6 -136°; O3-C4-C8-C9 57°,0.00
2,C1-C2-O3-C4 -174°; C2-O3-C4-C5 70°; O3-C4-C5-C6 -126°; O3-C4-C8-C9 179°,1.22
3,C1-C2-O3-C4 -3°; C2-O3-C4-C5 72°; O3-C4-C5-C6 39°; O3-C4-C8-C9 -179°,1.69
4,C1-C2-O3-C4 177°; C2-O3-C4-C5 68°; O3-C4-C5-C6 -142°; O3-C4-C8-C9 -62°,1.86
5,C1-C2-O3-C4 163°; C2-O3-C4-C5 163°; O3-C4-C5-C6 -140°; O3-C4-C8-C9 172°,1.97

**C=CO[C@@H](/C=C/C)CCO**

conformer,shape,ΔE (kcal/mol)
1,C1-C2-O3-C4 1°; C2-O3-C4-C5 75°; O3-C4-C5-C6 -130°; O3-C4-C8-C9 58°; C4-C8-C9-O10 -77°,0.00
2,C1-C2-O3-C4 -180°; C2-O3-C4-C5 68°; O3-C4-C5-C6 -123°; O3-C4-C8-C9 56°; C4-C8-C9-O10 -77°,0.32
3,C1-C2-O3-C4 -6°; C2-O3-C4-C5 81°; O3-C4-C5-C6 7°; O3-C4-C8-C9 -58°; C4-C8-C9-O10 75°,0.45
4,C1-C2-O3-C4 0°; C2-O3-C4-C5 75°; O3-C4-C5-C6 -134°; O3-C4-C8-C9 -59°; C4-C8-C9-O10 73°,0.72
5,C1-C2-O3-C4 -6°; C2-O3-C4-C5 82°; O3-C4-C5-C6 6°; O3-C4-C8-C9 58°; C4-C8-C9-O10 58°,1.02

**C=CO[C@@H](/C=C\C)CCO**

conformer,shape,ΔE (kcal/mol)
1,C1-C2-O3-C4 -1°; C2-O3-C4-C5 77°; O3-C4-C5-C6 -138°; O3-C4-C8-C9 54°; C4-C8-C9-O10 55°,0.00
2,C1-C2-O3-C4 172°; C2-O3-C4-C5 68°; O3-C4-C5-C6 -127°; O3-C4-C8-C9 56°; C4-C8-C9-O10 -77°,0.28
3,C1-C2-O3-C4 0°; C2-O3-C4-C5 76°; O3-C4-C5-C6 -137°; O3-C4-C8-C9 173°; C4-C8-C9-O10 -179°,1.51
4,C1-C2-O3-C4 -176°; C2-O3-C4-C5 69°; O3-C4-C5-C6 -128°; O3-C4-C8-C9 60°; C4-C8-C9-O10 179°,2.54

**C=CO[C@@H](/C=C/C)CF**

conformer,shape,ΔE (kcal/mol)
1,C1-C2-O3-C4 -7°; C2-O3-C4-C5 82°; O3-C4-C5-C6 9°; O3-C4-C8-F9 70°,0.00
2,C1-C2-O3-C4 -171°; C2-O3-C4-C5 78°; O3-C4-C5-C6 9°; O3-C4-C8-F9 70°,0.90
3,C1-C2-O3-C4 2°; C2-O3-C4-C5 156°; O3-C4-C5-C6 -3°; O3-C4-C8-F9 173°,1.15
4,C1-C2-O3-C4 -6°; C2-O3-C4-C5 81°; O3-C4-C5-C6 6°; O3-C4-C8-F9 -68°,1.43
5,C1-C2-O3-C4 1°; C2-O3-C4-C5 154°; O3-C4-C5-C6 129°; O3-C4-C8-F9 167°,1.78